Relaxed molecules: calculated positions (Å); atoms in no particular order

atom x y z
C1 0.334 -0.877 1.864
H2 0.663 1.964 -3.058
H3 -1.694 -1.473 0.543
O4 -1.041 -0.904 2.213
H5 1.761 0.384 0.854
H6 0.883 -0.767 2.801
O7 -1.702 -1.910 1.413
C8 0.088 1.208 -2.539
C9 0.680 0.299 0.966
H10 0.344 1.225 1.437
C11 0.066 0.259 -0.406
H12 0.179 0.246 -3.034
O13 0.649 1.141 -1.219
H14 0.602 -1.831 1.413
H15 -0.961 1.487 -2.487
O16 -0.851 -0.449 -0.759

Bonds of each atom but hydrogen, with their lengths:
C1: O4 1.419, H6 1.092, C9 1.520, H14 1.089
O4: C1 1.419, O7 1.445
O7: H3 0.974, O4 1.445
C8: H2 1.082, H12 1.086, O13 1.436, H15 1.087
C9: C1 1.520, H5 1.090, H10 1.092, C11 1.504
C11: C9 1.504, O13 1.334, O16 1.211
O13: C8 1.436, C11 1.334
O16: C11 1.211

Double bond: C11=O16

SMILES: COC(=O)CCOO

Atoms in the order of the SMILES: C8, O13, C11, O16, C9, C1, O4, O7


atom x y z
C1 0.623 0.305 1.150
H2 -2.925 -1.033 -0.572
H3 3.822 -0.522 2.367
H4 -1.980 0.478 1.222
H5 1.760 -1.565 1.406
H6 3.084 1.147 2.144
C7 3.099 0.102 1.857
H8 0.098 0.294 2.108
O9 2.986 -0.134 0.451
H10 -3.737 0.507 -0.309
O11 -2.727 0.418 -2.038
C12 -0.328 -0.211 0.065
O13 -0.350 -0.917 -2.239
H14 0.348 0.944 -1.620
H15 -0.509 -1.277 0.245
C16 -1.658 0.541 0.178
H17 -1.979 -0.076 -2.398
C18 -2.818 0.052 -0.678
H19 0.892 1.345 0.947
H20 -1.494 1.600 -0.038
H21 1.383 -0.437 -1.222
C22 1.886 -0.491 1.300
C23 0.349 -0.100 -1.292
H24 0.176 -0.969 -3.039

Bonds of each atom but hydrogen, with their lengths:
C1: H8 1.092, C12 1.532, H19 1.093, C22 1.500
C7: H3 1.083, H6 1.084, O9 1.430, C22 1.461
O9: C7 1.430, C22 1.435
O11: H17 0.966, C18 1.411
C12: C1 1.532, H15 1.096, C16 1.532, C23 1.521
O13: C23 1.433, H24 0.959
C16: H4 1.094, C12 1.532, C18 1.522, H20 1.093
C18: H2 1.095, H10 1.090, O11 1.411, C16 1.522
C22: C1 1.500, H5 1.087, C7 1.461, O9 1.435
C23: C12 1.521, O13 1.433, H14 1.094, H21 1.090

SMILES: OCC[C@@H](CO)C[C@@H]1CO1

Atoms in the order of the SMILES: O11, C18, C16, C12, C23, O13, C1, C22, C7, O9


atom x y z
H1 -0.104 -1.883 -1.358
H2 -0.764 2.186 -0.215
F3 -0.651 -0.143 4.151
C4 -0.484 1.453 -0.959
C5 0.227 -0.424 -2.885
H6 1.340 0.942 1.965
H7 -0.155 2.923 -2.509
C8 -0.115 -0.828 -1.600
H9 0.503 -1.135 -3.649
F10 1.295 -1.038 4.431
C11 0.251 -0.972 3.587
C12 0.205 0.927 -3.179
H13 1.718 -1.367 1.311
Si14 0.739 -0.393 1.819
C15 -0.145 1.878 -2.238
H16 -1.262 -1.341 0.773
C17 -0.809 -0.348 0.778
H18 -1.524 0.332 1.243
F19 -0.314 -2.197 3.575
F20 0.530 1.328 -4.419
C21 -0.479 0.098 -0.622

Bonds of each atom but hydrogen, with their lengths:
F3: C11 1.349
C4: H2 1.081, C15 1.390, C21 1.396
C5: C8 1.390, H9 1.080, C12 1.383
C8: H1 1.082, C5 1.390, C21 1.395
F10: C11 1.344
C11: F3 1.349, F10 1.344, Si14 1.923, F19 1.349
C12: C5 1.383, C15 1.383, F20 1.343
Si14: H6 1.471, C11 1.923, H13 1.471, C17 1.866
C15: C4 1.390, H7 1.080, C12 1.383
C17: Si14 1.866, H16 1.091, H18 1.091, C21 1.506
F19: C11 1.349
F20: C12 1.343
C21: C4 1.396, C8 1.395, C17 1.506

Aromatic bonds: C4:C15, C4:C21, C5:C8, C5:C12, C8:C21, C12:C15

SMILES: Fc1ccc(C[SiH2]C(F)(F)F)cc1

Atoms in the order of the SMILES: F20, C12, C5, C8, C21, C17, Si14, C11, F19, F3, F10, C4, C15